Computed isomers (isolated molecules, 298.15 K)

**C5H6F3NO2 (±0.2 kcal/mol)**

isomer	relative enthalpy (kcal/mol)
CC(=O)C/N=C/OC(F)(F)F	0.1
CC(=O)C/N=C\OC(F)(F)F	0.0

**C10H14O4 (±0.6 kcal/mol)**

isomer	relative enthalpy (kcal/mol)
C=C[C@@H](O/C=C\CC(C)=O)C(=O)OC	23.9
C=C[C@@H](O/C=C\CC(C)=O)OC(C)=O	13.3
C=C[C@@H](CC(=O)O)O/C=C\CC(C)=O	8.8
CC(=O)OCC(=O)C(=O)CC1CCC1	7.3
COC(=O)CC(=O)/C=C(\O)C1CCC1	2.7
CC(=O)OCC(=O)/C=C(\O)C1CCC1	0.0

**C12H9F3O (±0.3 kcal/mol)**

isomer	relative enthalpy (kcal/mol)
C#CC/C(O)=C\c1ccc(C(F)(F)F)cc1	2.1
C#CC/C(O)=C/c1ccc(C(F)(F)F)cc1	0.0

**C9H15ClO (±0.2 kcal/mol)**

isomer	relative enthalpy (kcal/mol)
CC(C)(C)C/C=C\C(=O)CCl	2.1
CC(C)(C)C/C=C/C(=O)CCl	0.0